A distorted molecule: calculated positions (Å) and forces (kJ/mol/Å, ±0.9); atoms in the order of the SMILES, hydrogens last

O=[N+]([O-])N1CCC(S)CC1

Energy above the relaxed shape: 592.3 kJ/mol

atom x y z Fx Fy Fz
O1 -2.663 1.552 1.479 -394.6 388.9 183.6
N2 -2.154 0.550 1.737 520.9 -282.2 -468.9
O3 -2.230 -0.406 2.447 -190.4 87.7 173.7
N4 -1.167 0.301 0.543 95.7 -648.6 512.2
C5 -0.447 1.315 -0.079 -319.5 414.1 691.9
C6 0.326 0.668 -1.029 -101.3 650.9 -960.7
C7 1.311 -0.270 -0.784 553.3 165.7 37.4
S8 2.442 -0.618 -2.192 -341.8 -164.2 -111.1
C9 0.598 -1.347 -0.217 229.4 -25.8 762.1
C10 -0.115 -0.818 1.200 -554.1 -277.3 -658.3
H11 0.179 1.922 0.776 -60.0 -117.3 -191.5
H12 -1.347 2.035 -0.183 190.1 -37.5 -161.6
H13 0.689 1.723 -1.537 26.4 -243.5 38.1
H14 -0.321 0.280 -1.951 77.1 53.0 190.1
H15 2.222 0.227 -0.181 -227.4 -120.9 5.8
H16 1.235 -1.271 -2.796 242.4 94.2 30.3
H17 1.367 -1.953 0.189 86.1 -125.4 59.7
H18 0.046 -2.022 -0.673 -297.5 -205.4 -296.6
H19 -0.739 -1.646 1.729 135.1 154.0 -134.6
H20 0.592 -0.470 1.778 329.8 239.5 298.4